# Geometry (calculated, isolated molecules, Å, at the energy minimum)

43
C13H21BrN2O4S2
N 1.30 0.60 3.03
H -1.91 0.31 1.59
H -2.71 4.67 0.84
H 3.31 -4.38 -0.69
O 1.71 -1.29 1.51
H 0.51 1.04 -2.42
S 1.96 0.11 1.63
C 1.45 -3.81 0.14
C 1.11 0.92 0.29
C -0.99 2.29 0.13
C -0.81 -1.24 -0.84
H -1.15 1.23 -2.97
C -1.14 -1.38 0.69
H -2.06 0.40 -0.97
H 3.41 -3.67 0.94
H 1.52 0.43 -0.59
N -0.99 -0.03 1.32
H 1.47 1.94 0.31
H -4.28 4.09 0.26
O 0.96 -4.34 1.11
H -0.47 -2.09 1.18
C -0.59 2.61 -1.34
C -3.20 4.03 0.12
H 3.12 -2.64 -0.49
H 0.31 0.39 3.02
C -0.98 0.26 -1.03
O 1.39 -1.32 -1.82
H -2.96 4.33 -0.89
H 0.37 3.11 -1.35
H 1.51 1.57 3.22
H 0.97 -3.84 -1.94
C 2.92 -3.60 -0.03
H -1.58 -1.78 -1.40
O 3.30 0.62 1.59
C -0.45 0.86 0.29
S -2.78 2.31 0.42
H -1.31 3.29 -1.79
H -0.44 -3.82 -0.84
C 0.55 -3.41 -1.03
H -2.16 -1.72 0.82
Br -0.18 3.59 1.37
C 0.48 -1.91 -1.26
C -0.50 1.24 -2.10

Structure: CS[C@]1(Br)CC[C@H]2[C@@H](C(=O)CC(C)=O)CN[C@@]21CS(N)(=O)=O

47
C16H26FNOSSi
H 1.08 0.06 3.43
C 2.05 0.78 -1.89
C -0.68 -3.61 -0.18
C -2.09 3.91 0.83
S -1.72 1.28 1.29
H 1.09 2.66 -2.28
H 1.85 2.54 -0.69
H -3.13 3.63 0.70
C 1.95 2.28 -1.74
H -1.37 -1.44 2.03
C -1.14 2.93 1.15
H 0.57 0.74 1.09
H -2.11 -0.08 -1.43
C 0.54 4.48 1.17
C -0.32 5.52 0.86
Si -0.68 -1.75 -0.30
C 0.67 -4.27 0.25
H 1.81 -1.54 -0.93
H 2.85 2.75 -2.13
C 0.85 -1.16 -1.30
H -3.09 -1.32 -0.63
O 0.85 0.21 -1.33
H -1.53 -3.89 0.44
H 1.55 -3.95 -1.74
C -2.18 -1.15 -1.22
C -0.58 -4.41 -1.52
C -0.49 -1.12 1.46
H 2.91 0.38 -1.34
C -0.22 0.36 1.74
N 0.16 3.20 1.32
H 0.05 6.52 0.76
H 2.13 0.48 -2.93
C 0.16 0.60 3.20
C -1.67 5.22 0.68
H 1.60 4.66 1.32
H -2.38 5.99 0.44
H -2.28 -1.69 -2.16
H 0.31 1.65 3.40
H 0.51 -5.13 0.89
F 0.75 -1.67 -2.62
H -0.63 0.22 3.86
H 1.29 -5.67 -1.41
H 1.42 -3.63 0.72
H -1.17 -5.32 -1.48
H 0.34 -1.69 1.90
C 0.91 -4.67 -1.22
H -0.81 -3.88 -2.44

Structure: CCO[C@H](F)[Si@](C)(C[C@H](C)Sc1ccccn1)C1CCC1

47
C16H26FNOSSi
H 5.47 0.26 0.13
C 2.99 0.46 2.42
H -1.26 0.04 -2.67
C -3.34 -0.51 -3.07
H 0.35 3.09 0.53
C -3.73 -0.10 -1.63
F -0.71 -2.79 0.88
H 2.45 -1.77 0.54
H 3.75 1.51 -1.15
C -0.35 2.38 0.95
H 2.83 -1.15 -1.86
H -1.19 3.86 2.30
H -3.01 -1.27 2.04
N 2.36 1.54 0.37
C -2.51 -0.91 -1.11
H 4.94 -0.42 2.49
C -1.53 3.12 1.57
H -2.22 2.44 2.07
H 2.72 0.19 3.43
H -3.86 -1.42 -3.37
H -2.15 0.10 2.75
C -0.14 -1.51 0.66
H 1.68 -3.29 0.01
C 2.66 -2.19 -1.57
H 0.09 1.12 -0.73
H -3.61 0.97 -1.48
C 2.09 1.17 1.62
H -1.42 -1.70 -2.94
C -2.66 -0.26 1.85
H 3.62 -2.68 -1.47
C 4.52 0.50 0.58
C -1.92 -0.82 -2.55
H -3.45 0.24 -3.86
S 0.55 1.60 2.34
H -4.72 -0.39 -1.27
C 1.89 -2.25 -0.28
H -3.54 0.37 1.69
H -2.07 3.64 0.78
H 0.47 -1.33 1.56
H -1.47 1.90 -0.80
Si -1.55 -0.27 0.35
H -2.81 -1.94 -0.92
O 0.66 -1.55 -0.46
C 4.22 0.13 1.89
C 3.56 1.20 -0.13
C -0.78 1.38 -0.13
H 2.10 -2.67 -2.37

Structure: CCO[C@H](F)[Si@@](C)(C[C@@H](C)Sc1ccccn1)C1CCC1